Calculated bond strengths (isolated molecules, 298.15 K, from a machine-learned potential, ±0.02 eV):

FC(F)(F)CNCCl

bond: radicals formed, bond dissociation enthalpy (eV)
C-F: fluorine atom ([F]) + F[C](F)CNCCl, 5.538
C-C: F[C](F)F + [CH2]NCCl, 4.045
C-N: [CH2]C(F)(F)F + [NH]CCl, 3.807
C-N: [NH]CC(F)(F)F + [CH2]Cl, 3.763
C-Cl: [CH2]NCC(F)(F)F + chlorine atom ([Cl]), 3.534
C-H: FC(F)(F)[CH]NCCl + hydrogen atom ([H]), 4.081
N-H: FC(F)(F)C[N]CCl + hydrogen atom ([H]), 4.345
C-H: FC(F)(F)CN[CH]Cl + hydrogen atom ([H]), 4.184

CS(=O)(=O)c1cnon1

C-S: methyl radical ([CH3]) + O=[S](=O)c1cnon1, 3.272
C-S: C[S](=O)=O + [c]1cnon1, 3.558
C-H: [CH2]S(=O)(=O)c1cnon1 + hydrogen atom ([H]), 4.574
C-H: CS(=O)(=O)c1[c]non1 + hydrogen atom ([H]), 5.280

SC1C=CCCC1

C-S: sulfanyl radical ([SH]) + [CH]1C=CCCC1, 2.583
S-H: [S]C1C=CCCC1 + hydrogen atom ([H]), 3.765
C-H: S[C]1C=CCCC1 + hydrogen atom ([H]), 3.489
C-H: SC1[C]=CCCC1 + hydrogen atom ([H]), 4.801
C-H: SC1C=[C]CCC1 + hydrogen atom ([H]), 4.740
C-H: SC1C=C[CH]CC1 + hydrogen atom ([H]), 3.652
C-H: SC1C=CC[CH]C1 + hydrogen atom ([H]), 4.278
C-H: SC1[CH]CCC=C1 + hydrogen atom ([H]), 4.235